Proton affinities of Cc1noc(N(O)C=NO)n1 (calculated, isolated molecules, 298.15 K, ±2 kJ/mol)

ion formed              atom  proton affinity (kJ/mol)
Cc1noc(N(O)C=NO)[nH+]1  N     893
Cc1noc(N(O)C=[NH+]O)n1  N     873
Cc1nc(N(O)C=NO)o[nH+]1  N     871